## Conformers, computed (isolated molecules, atoms numbered as in the SMILES, hydrogens last, ±0.1 kcal/mol)

### CC#Cc1cccc(/C=C/c2ccc(N)cc2)c1

conformer  shape                                                          relative energy (kcal/mol)
1          C7-C8-C9-C10 2°; C9-C10-C11-C12 -180°; C13-C14-N15-H29 -156°   0.00
2          C7-C8-C9-C10 168°; C9-C10-C11-C12 -9°; C13-C14-N15-H29 -158°   0.00
3          C7-C8-C9-C10 166°; C9-C10-C11-C12 170°; C13-C14-N15-H29 -156°  0.01
4          C7-C8-C9-C10 13°; C9-C10-C11-C12 -170°; C13-C14-N15-H29 157°   0.01

### O=C1NC(=O)[C@H](Cl)[C@@H]1O

conformer  shape               relative energy (kcal/mol)
1          C6-C8-O9-H13 -136°  0.00
2          C6-C8-O9-H13 -57°   0.00

13
O=C1NC(=O)[C@H](Cl)[C@@H]1O conformer 1, 0.00 kcal/mol
O -0.69 2.13 -0.76
C -0.12 1.12 -0.42
N 0.94 0.50 -1.04
C 1.19 -0.78 -0.56
O 2.11 -1.48 -0.89
C 0.06 -1.10 0.42
Cl -1.15 -2.02 -0.49
C -0.45 0.29 0.81
O -1.78 0.36 1.18
H 1.44 0.90 -1.83
H 0.41 -1.71 1.24
H 0.20 0.65 1.61
H -2.16 1.14 0.74

13
O=C1NC(=O)[C@H](Cl)[C@@H]1O conformer 2, 0.00 kcal/mol
O 1.75 1.59 0.66
C 0.87 0.78 0.55
N 0.81 -0.45 1.21
C -0.17 -1.30 0.74
O -0.46 -2.37 1.19
C -0.80 -0.60 -0.47
Cl 0.01 -1.26 -1.91
C -0.41 0.87 -0.28
O -0.35 1.67 -1.41
H 1.47 -0.72 1.92
H -1.86 -0.80 -0.56
H -1.16 1.32 0.38
H 0.29 1.28 -2.02

### O/N=C(/COC(F)(F)F)c1ccc(Cl)cc1

conformer  shape                                                                                            relative energy (kcal/mol)
1          H17-O1-N2-C3 177°; N2-C3-C4-O5 -127°; C3-C4-O5-C6 -163°; C4-O5-C6-F7 -178°; N2-C3-C10-C11 -145°  0.00
2          H17-O1-N2-C3 -177°; N2-C3-C4-O5 133°; C3-C4-O5-C6 -78°; C4-O5-C6-F7 -177°; N2-C3-C10-C11 -41°    0.31
3          H17-O1-N2-C3 -176°; N2-C3-C4-O5 -100°; C3-C4-O5-C6 -173°; C4-O5-C6-F7 -177°; N2-C3-C10-C11 -37°  0.32
4          H17-O1-N2-C3 177°; N2-C3-C4-O5 112°; C3-C4-O5-C6 177°; C4-O5-C6-F7 -61°; N2-C3-C10-C11 52°       0.42

### CCOc1ccc(NO)cc1

conformer  shape                                                                      relative energy (kcal/mol)
1          C1-C2-O3-C4 -179°; C2-O3-C4-C5 180°; C6-C7-N8-O9 160°; C7-N8-O9-H20 123°   0.00
2          C1-C2-O3-C4 -180°; C2-O3-C4-C5 -2°; C6-C7-N8-O9 -151°; C7-N8-O9-H20 -124°  0.17
3          C1-C2-O3-C4 78°; C2-O3-C4-C5 -177°; C6-C7-N8-O9 -157°; C7-N8-O9-H20 -123°  1.23
4          C1-C2-O3-C4 78°; C2-O3-C4-C5 5°; C6-C7-N8-O9 152°; C7-N8-O9-H20 124°       1.40

### COC(=O)CC1CC1

conformer  shape                                                relative energy (kcal/mol)
1          C1-O2-C3-O4 0°; O2-C3-C5-C6 -171°; C3-C5-C6-C7 86°   0.00
2          C1-O2-C3-O4 1°; O2-C3-C5-C6 70°; C3-C5-C6-C7 78°     0.14
3          C1-O2-C3-O4 -1°; O2-C3-C5-C6 -98°; C3-C5-C6-C7 -38°  1.00
4          C1-O2-C3-O4 1°; O2-C3-C5-C6 -35°; C3-C5-C6-C7 159°   1.08
5          C1-O2-C3-O4 0°; O2-C3-C5-C6 -179°; C3-C5-C6-C7 -37°  1.53

18
COC(=O)CC1CC1 conformer 1, 0.00 kcal/mol
C -0.49 -3.26 0.73
O -0.92 -2.01 0.17
C -0.18 -0.95 0.54
O 0.77 -1.03 1.27
C -0.72 0.32 -0.06
C 0.19 1.49 0.14
C 1.30 1.73 -0.84
C 0.11 2.65 -0.81
H 0.51 -3.50 0.39
H -0.49 -3.20 1.81
H -1.20 -3.99 0.38
H -0.89 0.15 -1.13
H -1.70 0.50 0.38
H 0.41 1.73 1.17
H 1.39 1.05 -1.67
H 2.24 2.10 -0.46
H -0.59 2.58 -1.62
H 0.25 3.65 -0.41

18
COC(=O)CC1CC1 conformer 2, 0.14 kcal/mol
C 1.64 2.20 -1.44
O 1.37 1.25 -0.40
C 0.97 0.05 -0.84
O 0.86 -0.23 -2.01
C 0.64 -0.87 0.31
C -0.62 -0.41 1.01
C -1.95 -0.72 0.38
C -1.52 -1.44 1.63
H 0.75 2.34 -2.06
H 1.90 3.12 -0.93
H 2.46 1.86 -2.06
H 0.49 -1.87 -0.11
H 1.47 -0.89 1.00
H -0.54 0.53 1.52
H -1.94 -1.27 -0.55
H -2.73 0.02 0.46
H -1.23 -2.48 1.53
H -2.02 -1.19 2.55

18
COC(=O)CC1CC1 conformer 3, 1.00 kcal/mol
C 1.29 2.51 0.01
O 1.37 1.10 -0.18
C 0.73 0.38 0.76
O 0.15 0.88 1.69
C 0.80 -1.10 0.48
C -0.44 -1.63 -0.21
C -1.81 -1.12 0.13
C -1.20 -0.80 -1.21
H 1.76 2.80 0.94
H 1.81 2.95 -0.84
H 0.25 2.83 0.03
H 0.93 -1.60 1.44
H 1.68 -1.30 -0.14
H -0.37 -2.68 -0.44
H -1.87 -0.32 0.85
H -2.61 -1.83 0.16
H -0.86 0.22 -1.38
H -1.59 -1.29 -2.08

18
COC(=O)CC1CC1 conformer 4, 1.08 kcal/mol
C -1.92 -2.03 -0.98
O -0.98 -1.02 -0.58
C -1.33 -0.35 0.53
O -2.34 -0.58 1.15
C -0.34 0.73 0.88
C 1.10 0.42 0.58
C 2.07 1.56 0.43
C 1.67 0.74 -0.76
H -1.49 -2.49 -1.86
H -2.88 -1.58 -1.21
H -2.05 -2.76 -0.18
H -0.49 0.96 1.94
H -0.64 1.62 0.32
H 1.48 -0.47 1.06
H 3.06 1.44 0.83
H 1.67 2.56 0.52
H 2.40 0.07 -1.18
H 1.00 1.19 -1.48

### O=Cc1cncc(C=O)c1

conformer  shape                              relative energy (kcal/mol)
1          O1-C2-C3-C4 -179°; C6-C7-C8-O9 0°  0.00
2          O1-C2-C3-C4 0°; C6-C7-C8-O9 0°     0.90

15
O=Cc1cncc(C=O)c1 conformer 1, 0.00 kcal/mol
O -2.92 -1.23 -0.81
C -1.81 -1.72 -0.75
C -0.61 -0.96 -0.35
C 0.63 -1.59 -0.32
N 1.77 -0.98 0.02
C 1.69 0.30 0.35
C 0.49 1.03 0.36
C 0.47 2.46 0.74
O 1.46 3.08 1.06
C -0.68 0.38 -0.00
H -1.65 -2.78 -1.00
H 0.72 -2.64 -0.59
H 2.61 0.80 0.63
H -0.52 2.94 0.71
H -1.64 0.89 -0.02

15
O=Cc1cncc(C=O)c1 conformer 2, 0.90 kcal/mol
O -2.58 1.96 1.50
C -1.57 1.91 0.83
C -0.87 0.65 0.50
C -1.34 -0.58 0.97
N -0.75 -1.75 0.71
C 0.36 -1.71 -0.04
C 0.91 -0.54 -0.55
C 2.15 -0.58 -1.37
O 2.75 -1.59 -1.64
C 0.28 0.66 -0.27
H -1.12 2.82 0.41
H -2.24 -0.61 1.57
H 0.84 -2.66 -0.25
H 2.50 0.41 -1.73
H 0.68 1.60 -0.65